**Calculated molecules in contact (isolated molecules, best geometry found, against the relaxed molecules far apart, ±0.004 eV)**

pair,energy gained on contact (eV),closest contact
CC(=O)C(C)=S with dimethyl sulfide (CSC),0.241,H···H 2.45 Å